Calculated proton affinities (gas phase, 298.15 K, machine-learned potential, ±2 kJ/mol)

COC(COc1ccncn1)P(C)C:

ion formed: atom | proton affinity (kJ/mol)
COC(COc1ccncn1)[PH+](C)C: P | 966
COC(COc1cc[nH+]cn1)P(C)C: N | 941
COC(COc1ccnc[nH+]1)P(C)C: N | 940

O=C(CS)Nc1cccc(Br)c1:

[OH+]=C(CS)Nc1cccc(Br)c1: O | 872
O=C(C[SH2+])Nc1cccc(Br)c1: S | 790